Calculated electron affinities of radicals (isolated molecules, 298.15 K, ±0.4 kcal/mol)

{"radical": "[C]#CC1COOO1", "anion": "[C-]#CC1COOO1", "electron_affinity_kcal_per_mol": 84.2}
{"radical": "O=CC1=C[N]C=N1", "anion": "O=Cc1c[n-]cn1", "electron_affinity_kcal_per_mol": 78.0}